## Effects of one substituent, calculated (isolated molecules, 298.15 K, ±0.5 kcal/mol)

### Bond dissociation enthalpy

substituent: molecule | product | bond dissociation enthalpy (kcal/mol)
- mercapto: CSc1cccc(S)n1 | CSc1cc[c]c(S)n1 + [H] | 114.5
- cyclopropyl: CSc1cccc(C2CC2)n1 | CSc1cc[c]c(C2CC2)n1 + [H] | 113.9
- chloro: CSc1cccc(Cl)n1 | CSc1cc[c]c(Cl)n1 + [H] | 115.4
- ethynyl: C#Cc1cccc(SC)n1 | C#Cc1[c]ccc(SC)n1 + [H] | 114.7
- vinyl: C=Cc1cccc(SC)n1 | C=Cc1[c]ccc(SC)n1 + [H] | 113.9
- formyl: CSc1cccc(C=O)n1 | CSc1cc[c]c(C=O)n1 + [H] | 115.9
- acetamido: CSc1cccc(NC(C)=O)n1 | CSc1cc[c]c(NC(C)=O)n1 + [H] | 115.0
- methoxycarbonyl: COC(=O)c1cccc(SC)n1 | COC(=O)c1[c]ccc(SC)n1 + [H] | 115.4
- fluoro: CSc1cccc(F)n1 | CSc1cc[c]c(F)n1 + [H] | 116.0
- amino: CSc1cccc(N)n1 | CSc1cc[c]c(N)n1 + [H] | 114.0
- hydroxy: CSc1cccc(O)n1 | CSc1cc[c]c(O)n1 + [H] | 115.8
- acetoxy: CSc1cccc(OC(C)=O)n1 | CSc1cc[c]c(OC(C)=O)n1 + [H] | 115.0
- methylsulfonyl: CSc1cccc(S(C)(=O)=O)n1 | CSc1cc[c]c(S(C)(=O)=O)n1 + [H] | 116.7
- methyl: CSc1cccc(C)n1 | CSc1cc[c]c(C)n1 + [H] | 113.6
- cyano: CSc1cccc(C#N)n1 | CSc1cc[c]c(C#N)n1 + [H] | 115.4
- ethyl: CCc1cccc(SC)n1 | CCc1[c]ccc(SC)n1 + [H] | 113.7
- dimethylamino: CSc1cccc(N(C)C)n1 | CSc1cc[c]c(N(C)C)n1 + [H] | 112.3
- benzyl: CSc1cccc(Cc2ccccc2)n1 | CSc1cc[c]c(Cc2ccccc2)n1 + [H] | 113.7
- nitro: CSc1cccc([N+](=O)[O-])n1 | CSc1cc[c]c([N+](=O)[O-])n1 + [H] | 116.1
- methylthio: CSc1cccc(SC)n1 | CSc1[c]ccc(SC)n1 + [H] | 114.5

- hydroxymethyl: O=C(NCCO)OCF | O=C([N]CCO)OCF + [H] | 108.7
- dimethylamino: CN(C)CNC(=O)OCF | CN(C)C[N]C(=O)OCF + [H] | 108.9
- fluoro: O=C(NCF)OCF | O=C([N]CF)OCF + [H] | 111.7
- bromo: O=C(NCBr)OCF | O=C([N]CBr)OCF + [H] | 110.7
- methoxy: COCNC(=O)OCF | COC[N]C(=O)OCF + [H] | 110.4
- methylsulfonyl: CS(=O)(=O)CNC(=O)OCF | CS(=O)(=O)C[N]C(=O)OCF + [H] | 112.5
- acetamido: CC(=O)NCNC(=O)OCF | CC(=O)NC[N]C(=O)OCF + [H] | 112.3
- carbamoyl: NC(=O)CNC(=O)OCF | NC(=O)C[N]C(=O)OCF + [H] | 110.2
- aminomethyl: NCCNC(=O)OCF | NCC[N]C(=O)OCF + [H] | 110.1
- benzyl: O=C(NCCc1ccccc1)OCF | O=C([N]CCc1ccccc1)OCF + [H] | 110.4
- formyl: O=CCNC(=O)OCF | O=CC[N]C(=O)OCF + [H] | 110.8
- chloro: O=C(NCCl)OCF | O=C([N]CCl)OCF + [H] | 111.5
- nitro: O=C(NC[N+](=O)[O-])OCF | O=C([N]C[N+](=O)[O-])OCF + [H] | 112.7
- mercapto: O=C(NCS)OCF | O=C([N]CS)OCF + [H] | 109.0
- methylthio: CSCNC(=O)OCF | CSC[N]C(=O)OCF + [H] | 109.1
- ethyl: CCCNC(=O)OCF | CCC[N]C(=O)OCF + [H] | 108.5
- cyclopropyl: O=C(NCC1CC1)OCF | O=C([N]CC1CC1)OCF + [H] | 107.3
- amino: NCNC(=O)OCF | NC[N]C(=O)OCF + [H] | 109.8
- methoxycarbonyl: COC(=O)CNC(=O)OCF | COC(=O)C[N]C(=O)OCF + [H] | 111.4
- hydroxy: O=C(NCO)OCF | O=C([N]CO)OCF + [H] | 110.4

### Deprotonation enthalpy

substituent: molecule | product | deprotonation enthalpy (kcal/mol)
- 2-furyl: OCCNC(=S)Nc1ccco1 | OCCNC(=S)[N-]c1ccco1 | 331.0
- 4-aminophenyl: Nc1ccc(NC(=S)NCCO)cc1 | Nc1ccc([N-]C(=S)NCCO)cc1 | 335.3
- formyl: O=CNC(=S)NCCO | O=C[N-]C(=S)NCCO | 333.8
- benzyl: OCCNC(=S)NCc1ccccc1 | OCCNC(=S)[N-]Cc1ccccc1 | 339.5
- cyanomethyl: N#CCNC(=S)NCCO | N#CC[N-]C(=S)NCCO | 328.6
- phenyl: OCCNC(=S)Nc1ccccc1 | OCCNC(=S)[N-]c1ccccc1 | 336.8
- H: NC(=S)NCCO | [NH-]C(=S)NCCO | 343.7